**Proton affinities, computed (isolated molecules, 298.15 K, machine-learned potential, ±0.5 kcal/mol)**

C=Cc1ccc(C(N)=O)[nH]1:

ion formed	atom	proton affinity (kcal/mol)
C=Cc1ccc(C(N)=[OH+])[nH]1	O	214.0

Nc1ccc(C(F)F)[nH]1:

ion formed	atom	proton affinity (kcal/mol)
[NH3+]c1ccc(C(F)F)[nH]1	N	201.3

COP(C)(=O)OCc1ccco1:

ion formed	atom	proton affinity (kcal/mol)
COP(C)(=[OH+])OCc1ccco1	O	219.1
C[OH+]P(C)(=O)OCc1ccco1	O	194.6
COP(C)(=O)[OH+]Cc1ccco1	O	189.9

N#CC(N)CC1CO1:

ion formed	atom	proton affinity (kcal/mol)
N#CC([NH3+])CC1CO1	N	210.8
[NH+]#CC(N)CC1CO1	N	194.1

C#CCC(CN)OC(C)=O:

ion formed	atom	proton affinity (kcal/mol)
C#CCC(C[NH3+])OC(C)=O	N	226.5

COC(=O)c1cc2c(ncn2C(N)=O)nn1:

ion formed	atom	proton affinity (kcal/mol)
COC(=O)c1cc2c(ncn2C(N)=O)n[nH+]1	N	229.1
COC(=O)c1cc2c(ncn2C(N)=O)[nH+]n1	N	223.4
COC(=O)c1cc2c(nn1)[nH+]cn2C(N)=O	N	214.0
COC(=[OH+])c1cc2c(ncn2C(N)=O)nn1	O	212.1
COC(=O)c1cc2c(ncn2C(N)=[OH+])nn1	O	189.4

O=C1OC(Cc2ccccc2)CC1CO:

ion formed	atom	proton affinity (kcal/mol)
OCC1CC(Cc2ccccc2)OC1=[OH+]	O	213.2
O=C1[OH+]C(Cc2ccccc2)CC1CO	O	190.9

NCc1ccnc(C(=O)O)c1:

ion formed	atom	proton affinity (kcal/mol)
NCc1cc[nH+]c(C(=O)O)c1	N	224.2
[NH3+]Cc1ccnc(C(=O)O)c1	N	208.3
NCc1ccnc(C(O)=[OH+])c1	O	206.3

CN(C)c1cccc(C(=O)CF)c1:

ion formed	atom	proton affinity (kcal/mol)
C[NH+](C)c1cccc(C(=O)CF)c1	N	221.8
CN(C)c1cccc(C(=[OH+])CF)c1	O	211.3

O=C(O)C(S)C(=O)O:

ion formed	atom	proton affinity (kcal/mol)
O=C(O)C(S)C(O)=[OH+]	O	196.5
O=C(O)C([SH2+])C(=O)O	S	186.4

COc1ccc(OC(C)=O)nc1:

ion formed	atom	proton affinity (kcal/mol)
COc1ccc(OC(C)=O)[nH+]c1	N	227.4
COc1ccc([OH+]C(C)=O)nc1	O	186.2
C[OH+]c1ccc(OC(C)=O)nc1	O	181.4